**Computed geometry (gas phase, Å, at the energy minimum)**

**C=CO[C@@H](/C=C\CC(C)=O)C(=C)C, C11H16O2**

29
C11H16O2
C 1.46 0.48 3.22
C 1.35 -0.84 3.05
O 0.88 -1.51 1.97
C 0.38 -0.73 0.89
C 1.52 -0.10 0.13
C 1.43 0.96 -0.66
C 0.17 1.71 -0.95
C -0.26 1.61 -2.41
C -1.63 2.15 -2.72
O 0.45 1.12 -3.25
C -0.51 -1.64 0.08
C -0.41 -1.76 -1.25
C -1.55 -2.38 0.87
H 1.85 0.83 4.16
H 1.21 1.20 2.46
H 1.64 -1.54 3.82
H -0.27 0.05 1.32
H 2.47 -0.60 0.26
H 2.31 1.30 -1.18
H 0.29 2.78 -0.74
H -0.67 1.38 -0.33
H -2.38 1.53 -2.25
H -1.75 3.16 -2.32
H -1.79 2.16 -3.80
H 0.34 -1.23 -1.82
H -1.09 -2.40 -1.79
H -2.23 -2.92 0.22
H -2.14 -1.68 1.48
H -1.08 -3.08 1.56

Rotational constants (GHz): 1.191, 0.477, 0.396

**C=CO[C@@H](/C=C/CC(C)=O)OC(C)=O, C10H14O4**

28
C10H14O4
C -0.21 4.20 2.08
C -0.64 3.08 1.51
O 0.22 2.24 0.86
C -0.28 0.97 0.57
C 0.62 0.32 -0.41
C 0.17 -0.22 -1.54
C 1.05 -0.89 -2.54
C 0.62 -2.32 -2.85
C 1.57 -3.11 -3.72
O -0.42 -2.78 -2.44
O -0.26 0.17 1.77
C -1.44 -0.01 2.41
C -1.24 -0.89 3.61
O -2.48 0.47 2.06
H -0.92 4.86 2.54
H 0.83 4.47 2.07
H -1.68 2.77 1.51
H -1.31 1.03 0.22
H 1.68 0.32 -0.16
H -0.89 -0.21 -1.75
H 1.03 -0.35 -3.49
H 2.09 -0.90 -2.22
H 2.50 -3.28 -3.17
H 1.12 -4.07 -3.97
H 1.82 -2.56 -4.62
H -0.86 -1.86 3.28
H -0.50 -0.45 4.27
H -2.19 -1.01 4.12

Rotational constants (GHz): 1.060, 0.298, 0.250

**C=CO[C@@H](/C=C\CC(C)=O)OC(C)=O, C10H14O4**

28
C10H14O4
C 2.36 1.89 -1.81
C 2.95 0.70 -1.87
O 2.49 -0.49 -1.37
C 1.24 -0.48 -0.75
C 0.80 -1.89 -0.60
C -0.48 -2.27 -0.53
C -1.67 -1.37 -0.62
C -2.16 -0.89 0.74
C -3.34 0.05 0.71
O -1.62 -1.22 1.77
O 1.42 0.08 0.57
C 0.52 0.98 0.99
C 0.73 1.31 2.43
O -0.36 1.43 0.30
H 2.86 2.72 -2.28
H 1.41 2.08 -1.33
H 3.90 0.55 -2.34
H 0.54 0.14 -1.29
H 1.59 -2.62 -0.48
H -0.68 -3.32 -0.35
H -1.46 -0.47 -1.20
H -2.50 -1.87 -1.11
H -3.73 0.18 1.72
H -4.12 -0.32 0.05
H -2.99 1.00 0.32
H 0.28 2.27 2.66
H 0.23 0.54 3.01
H 1.79 1.30 2.68

Rotational constants (GHz): 1.038, 0.511, 0.428

**C=CO[C@@H](/C=C/CC(C)=O)P(C)C, C10H17O2P**

30
C10H17O2P
C -1.69 -2.66 -2.09
C -0.59 -2.32 -1.42
O -0.65 -1.68 -0.22
C 0.61 -1.29 0.31
C 1.18 -0.09 -0.39
C 0.50 0.68 -1.24
C 1.07 1.93 -1.86
C 0.35 3.14 -1.29
C 0.85 3.66 0.03
O -0.60 3.63 -1.87
P 0.46 -0.93 2.13
C -0.32 -2.50 2.66
C -1.01 0.16 2.10
H -2.67 -2.42 -1.71
H -1.60 -3.19 -3.03
H 0.41 -2.54 -1.79
H 1.32 -2.12 0.22
H 2.20 0.16 -0.13
H -0.52 0.44 -1.49
H 0.91 1.92 -2.94
H 2.14 2.00 -1.65
H 0.14 4.36 0.45
H 1.03 2.83 0.72
H 1.80 4.16 -0.13
H -1.19 -2.74 2.05
H 0.40 -3.31 2.60
H -0.62 -2.41 3.70
H -1.83 -0.29 1.53
H -0.76 1.12 1.65
H -1.33 0.33 3.12

Rotational constants (GHz): 0.866, 0.416, 0.324

**C=CO[C@@H](/C=C/CC(C)=O)[S@@](C)=O, C9H14O3S**

27
C9H14O3S
C 0.29 2.08 2.75
C -0.99 1.77 2.61
O -1.59 1.15 1.55
C -0.76 0.83 0.45
C 0.10 -0.36 0.66
C 1.25 -0.53 0.02
C 2.06 -1.78 0.05
C 2.11 -2.45 -1.33
C 0.79 -2.77 -1.96
O 3.17 -2.69 -1.86
S -1.93 0.46 -0.93
C -2.54 2.13 -1.10
O -1.07 0.20 -2.11
H 0.60 2.58 3.66
H 1.05 1.83 2.03
H -1.73 2.00 3.36
H -0.18 1.70 0.12
H -0.32 -1.14 1.29
H 1.62 0.27 -0.61
H 1.63 -2.49 0.76
H 3.09 -1.58 0.34
H 0.14 -3.30 -1.25
H 0.27 -1.85 -2.23
H 0.94 -3.38 -2.85
H -2.99 2.45 -0.15
H -1.71 2.77 -1.38
H -3.29 2.12 -1.89

Rotational constants (GHz): 0.989, 0.413, 0.311

**C=CO[C@@H](/C=C/CC(C)=O)[S@](C)=O, C9H14O3S**

27
C9H14O3S
C 3.07 -2.19 -2.24
C 3.00 -1.46 -1.12
O 1.90 -0.87 -0.57
C 0.65 -1.15 -1.14
C -0.45 -0.91 -0.18
C -0.29 -0.39 1.04
C -1.43 -0.07 1.95
C -1.62 1.43 2.13
C -2.64 1.84 3.16
O -1.00 2.23 1.48
S 0.38 -0.10 -2.66
C 0.43 1.49 -1.84
O -1.03 -0.37 -3.06
H 4.03 -2.60 -2.51
H 2.23 -2.38 -2.89
H 3.86 -1.26 -0.51
H 0.61 -2.17 -1.53
H -1.44 -1.13 -0.56
H 0.71 -0.14 1.38
H -2.36 -0.48 1.56
H -1.29 -0.51 2.94
H -3.59 1.33 2.98
H -2.79 2.91 3.13
H -2.29 1.55 4.15
H -0.37 1.56 -1.10
H 0.30 2.24 -2.61
H 1.40 1.60 -1.36

Rotational constants (GHz): 1.176, 0.365, 0.321